# Reaction enthalpies from bond strengths (calculated, isolated molecules, 298.15 K, bond dissociation enthalpies in kcal/mol, machine-learned potential, ±0.4 kcal/mol)

CCC=[O+][O-] + N → CN + CC=[O+][O-]; broken C-C in CCC=[O+][O-] 56.1, N-H in N 107.2; formed C-N in CN 84.2, C-H in CC=[O+][O-] 68.7; ΔH 163.3 - 152.9 = 10.4 kcal/mol